## Bond strengths of CS(=O)CC[N+](=O)[O-], calculated (gas phase, 298.15 K, machine-learned potential, ±0.02 eV)

bond	radicals formed	bond dissociation enthalpy (eV)
C-S	C[S]=O + [CH2]C[N+](=O)[O-]	2.336
C-S	methyl radical, [CH3] + O=[S]CC[N+](=O)[O-]	2.376
C-N	[CH2]CS(C)=O + O=[N+][O-]	2.549
C-C	[CH2]S(C)=O + [CH2][N+](=O)[O-]	3.868
C-H	CS(=O)C[CH][N+](=O)[O-] + hydrogen atom, [H]	4.105
C-H	CS(=O)[CH]C[N+](=O)[O-] + hydrogen atom, [H]	4.251
C-H	[CH2]S(=O)CC[N+](=O)[O-] + hydrogen atom, [H]	4.376